Calculated binding of pairs of molecules (isolated molecules, best geometry found, against the relaxed molecules far apart, from a machine-learned potential, ±0.4 kJ/mol)

{"pair": "C=CC[N+](=O)[O-] with fluorobenzene, Fc1ccccc1", "interaction_energy_kj_per_mol": -22}
{"pair": "C[C@@H](C#N)N=O with water, O", "interaction_energy_kj_per_mol": -23}
{"pair": "ClCC(Br)CCl with chloromethane, CCl", "interaction_energy_kj_per_mol": -16}
{"pair": "F[C@@H](S)Cl with acetamide, CC(N)=O", "interaction_energy_kj_per_mol": -36}
{"pair": "CC(=O)SCN with 2-pyridone, O=c1cccc[nH]1", "interaction_energy_kj_per_mol": -46}
{"pair": "O=C=CCBr with furan, c1ccoc1", "interaction_energy_kj_per_mol": -18}
{"pair": "FC(F)C1=CC1 with ammonia, N", "interaction_energy_kj_per_mol": -14}
{"pair": "ClC1CCCC1 with phenol, Oc1ccccc1", "interaction_energy_kj_per_mol": -26}
{"pair": "CP(C)/C=N/N with fluoromethane, CF", "interaction_energy_kj_per_mol": -17}
{"pair": "CC(=N)CO with trimethylamine, CN(C)C", "interaction_energy_kj_per_mol": -25}
{"pair": "phenol, Oc1ccccc1 with carbon disulfide, S=C=S", "interaction_energy_kj_per_mol": -14}
{"pair": "FC(F)C(Cl)Cl with ethanol, CCO", "interaction_energy_kj_per_mol": -22}